Computed vibrations of CC(C)[C@@H]1CCC(=O)[C@H](F)C1, C9H15FO (isolated molecules, harmonic):

Vibrational wavenumbers, cm⁻¹: 49, 68, 136, 166, 178, 234, 249, 270, 288, 330, 365, 399, 410, 467, 485, 558, 600, 706, 757, 821, 873, 895, 926, 932, 974, 990, 997, 1060, 1075, 1089, 1108, 1141, 1154, 1170, 1202, 1217, 1250, 1276, 1292, 1316, 1345, 1350, 1363, 1368, 1397, 1403, 1407, 1413, 1428, 1478, 1493, 1497, 1505, 1509, 1516, 1519, 1798, 2984, 3014, 3024, 3032, 3032, 3037, 3039, 3048, 3086, 3102, 3109, 3110, 3112, 3119, 3123
Zero-point energy: 143.3 kcal/mol
Entropy at 298.15 K (vibrations below 60 cm^-1 counted as 60): 433.9 J/(mol K)
Rotational constants (GHz): 1.859, 0.690, 0.583